Bond strengths, calculated (isolated molecules, 298.15 K, ±0.02 eV)

N#CCSC[N+](=O)[O-]:

bond: radicals formed; bond dissociation enthalpy (eV)
C-C: [C]#N + [CH2]SC[N+](=O)[O-]; 4.854
C-S: [CH2]C#N + O=[N+]([O-])C[S]; 2.866
C-S: N#CC[S] + [CH2][N+](=O)[O-]; 3.198
C-H: N#C[CH]SC[N+](=O)[O-] + hydrogen atom, [H]; 3.831
C-H: N#CCS[CH][N+](=O)[O-] + hydrogen atom, [H]; 4.043
C-N: [CH2]SCC#N + O=[N+][O-]; 2.275

COC(O)(CCl)CP(C)C:

C-O: methyl radical, [CH3] + CP(C)CC([O])(O)CCl; 3.668
C-O: methoxy radical, C[O] + CP(C)C[C](O)CCl; 3.688
C-O: CO[C](CCl)CP(C)C + hydroxyl radical, [OH]; 4.142
C-C: CO[C](O)CP(C)C + [CH2]Cl; 3.711
C-Cl: [CH2]C(O)(CP(C)C)OC + chlorine atom, [Cl]; 3.632
C-C: CO[C](O)CCl + [CH2]P(C)C; 3.535
C-P: [CH2]C(O)(CCl)OC + C[P]C; 3.208
C-P: COC(O)(CCl)C[P]C + methyl radical, [CH3]; 3.253
C-H: [CH2]OC(O)(CCl)CP(C)C + hydrogen atom, [H]; 4.159
O-H: COC([O])(CCl)CP(C)C + hydrogen atom, [H]; 4.675
C-H: COC(O)([CH]Cl)CP(C)C + hydrogen atom, [H]; 4.198
C-H: COC(O)([CH]P(C)C)CCl + hydrogen atom, [H]; 4.222
C-H: [CH2]P(C)CC(O)(CCl)OC + hydrogen atom, [H]; 4.224